## Proton affinities, calculated (isolated molecules, 298.15 K, from a machine-learned potential, ±0.02 eV)

### CC(C)(C)c1cccc(O)c1

{"ion_formed": "CC(C)(C)c1cccc([OH2+])c1", "atom": "O", "proton_affinity_ev": 7.864}

### CSc1ccc(CO)nn1

{"ion_formed": "CSc1ccc(CO)[nH+]n1", "atom": "N", "proton_affinity_ev": 9.899}
{"ion_formed": "CSc1ccc(CO)n[nH+]1", "atom": "N", "proton_affinity_ev": 9.713}
{"ion_formed": "C[SH+]c1ccc(CO)nn1", "atom": "S", "proton_affinity_ev": 8.411}

### C#Cc1cc(S)ccn1

{"ion_formed": "C#Cc1cc(S)cc[nH+]1", "atom": "N", "proton_affinity_ev": 9.766}
{"ion_formed": "C#Cc1cc([SH2+])ccn1", "atom": "S", "proton_affinity_ev": 7.738}